**Reaction enthalpies from bond strengths, calculated (isolated molecules, 298.15 K, bond dissociation enthalpies in kJ/mol, from a machine-learned potential, ±2 kJ/mol)**

CCC(S)CC(=O)O + CCl (chloromethane) -> CCC (propane) + O=C(O)CC(S)Cl
Broken: C-C in CCC(S)CC(=O)O 351.9, C-Cl in CCl (chloromethane) 349.7
Formed: C-C in CCC (propane) 372.4, C-Cl in O=C(O)CC(S)Cl 319.9
ΔH = 701.6 - 692.3 = 9.3 kJ/mol